Acidities of CC(C)c1cscc1S, calculated (isolated molecules, 298.15 K, ±0.5 kcal/mol):

ion formed	atom	deprotonation enthalpy (kcal/mol)
CC(C)c1cscc1[S-]	S	337.6